Computed positions (Å), displacements from the relaxed shape (Å), forces (eV/Å, ±0.009) and work on the way back, half of force times distance (eV), distorted molecules. Atoms in the order of the SMILES, hydrogens last

O=P(O)(O)O[C@H](CO)c1ccc(F)cc1:

{"atoms": ["O", "P", "O", "O", "O", "C", "C", "O", "C", "C", "C", "C", "F", "C", "C", "H", "H", "H", "H", "H", "H", "H", "H", "H", "H"],
 "positions": [[2.525, -2.108, -1.019], [2.753, -0.624, -0.739], [3.892, -0.511, 0.188], [3.384, 0.208, -2.005], [1.355, 0.025, -0.299], [0.102, -0.443, -0.399], [-0.307, 0.015, -1.918], [0.639, -0.623, -2.83], [-0.733, -0.041, 0.585], [-1.854, -0.562, 1.104], [-2.92, -0.181, 1.838], [-2.636, 1.042, 2.237], [-3.656, 1.683, 3.095], [-1.525, 1.84, 2.032], [-0.553, 1.336, 1.199], [4.043, -1.271, 0.805], [2.58, 0.219, -2.606], [0.186, -1.708, -0.342], [-1.195, -0.463, -2.024], [-0.149, 1.043, -1.982], [0.973, -1.491, -2.778], [-2.005, -1.67, 0.609], [-3.717, -0.74, 2.068], [-1.361, 2.871, 2.4], [0.218, 1.966, 0.783]],
 "displacements": [[0.041, -0.006, 0.129], [-0.002, 0.08, 0.073], [-0.011, -0.065, -0.04], [0.14, -0.032, -0.042], [-0.14, 0.009, -0.133], [-0.08, 0.053, 0.036], [-0.064, 0.122, -0.072], [-0.05, -0.099, 0.002], [0.045, -0.108, 0.011], [0.031, 0.12, 0.141], [-0.093, -0.023, -0.003], [-0.003, -0.081, -0.085], [-0.124, 0.046, -0.081], [0.016, -0.053, 0.071], [0.06, -0.021, 0.122], [0.003, -0.059, 0.015], [0.032, -0.055, 0.031], [-0.031, -0.124, 0.011], [0.04, 0.058, 0.013], [0.153, 0.065, -0.064], [0.072, -0.037, -0.093], [0.007, 0.019, 0.023], [-0.029, -0.013, -0.089], [0.066, -0.014, 0.031], [-0.036, 0.033, -0.007]],
 "forces": [[-0.175, 2.805, 0.273], [-3.141, -5.04, -5.317], [3.268, 0.779, 4.455], [-2.963, -0.527, 1.253], [4.945, 2.197, 1.305], [1.401, -6.234, -5.722], [3.641, -4.319, 2.294], [-0.463, 3.848, -0.841], [-2.236, 7.705, 6.255], [-0.192, -8.63, -4.747], [2.815, 2.005, -0.394], [-3.424, 4.662, 4.47], [1.889, -1.081, -1.581], [1.18, 0.582, -0.592], [-0.22, -1.999, -2.114], [-0.463, 1.07, -1.05], [1.166, 0.17, 0.29], [-0.449, 3.086, -0.672], [-3.168, -0.298, -0.957], [-0.339, 1.5, -0.395], [-0.203, -1.833, 1.32], [0.216, 2.223, 1.267], [-2.64, -1.769, 0.714], [-0.78, -0.966, 0.011], [0.333, 0.063, 0.473]],
 "work": [[-0.006], [0.393], [0.132], [0.225], [0.423], [0.324], [0.463], [0.18], [0.432], [0.855], [0.153], [0.374], [0.078], [0.027], [0.115], [0.04], [-0.018], [0.188], [0.078], [-0.035], [0.035], [-0.036], [-0.018], [0.019], [0.007]]}

Sum of the work: 4.426 eV. Energy above the relaxed shape: 4.620 eV

[N-]=[N+]=C[C@H]1C[C@@H](C=O)CO1:

{"atoms": ["N", "N", "C", "C", "C", "C", "C", "O", "C", "O", "H", "H", "H", "H", "H", "H", "H", "H"],
 "positions": [[-3.589, -0.996, -1.994], [-2.679, -0.477, -1.553], [-1.629, 0.108, -1.22], [-0.486, -0.71, -0.525], [0.828, -0.169, -0.765], [1.348, 0.231, 0.616], [0.983, 1.619, 1.051], [0.411, 2.485, 0.118], [0.559, -0.668, 1.554], [-0.781, -0.668, 0.886], [-1.56, 1.199, -1.177], [-0.585, -1.731, -0.884], [0.897, 0.644, -1.509], [1.561, -0.934, -1.16], [2.392, 0.08, 0.789], [1.221, 1.979, 1.952], [0.866, -1.635, 1.547], [0.291, -0.318, 2.509]],
 "displacements": [[0.034, 0.007, 0.009], [0.008, 0.0, 0.072], [-0.035, 0.004, 0.01], [0.071, 0.0, 0.022], [-0.051, 0.01, 0.006], [0.014, -0.016, -0.002], [0.01, -0.06, 0.121], [-0.01, 0.056, -0.048], [0.062, 0.003, 0.045], [-0.012, 0.015, 0.004], [0.027, 0.019, 0.064], [0.051, 0.016, -0.004], [0.008, -0.008, -0.039], [0.042, 0.036, -0.004], [-0.011, -0.035, -0.008], [-0.013, -0.035, 0.001], [-0.073, 0.037, 0.005], [-0.074, -0.008, -0.019]],
 "forces": [[-0.788, -0.479, 0.077], [-1.575, -0.643, -1.203], [3.977, 0.999, 1.729], [-4.668, 0.005, -0.456], [4.138, 0.509, -0.905], [-0.862, 0.711, 1.128], [-3.406, 3.366, -9.892], [2.976, -4.586, 5.489], [-3.179, 1.665, -2.104], [1.718, -0.113, 0.128], [-0.343, -0.517, -0.102], [0.026, -0.293, 0.062], [-0.34, -0.164, 0.636], [-0.943, 0.491, 0.416], [0.852, -0.001, -0.145], [0.7, 1.366, 3.571], [1.318, -2.803, 0.261], [0.399, 0.493, 1.31]],
 "work": [[0.015], [0.05], [0.059], [0.171], [0.106], [0.013], [0.716], [0.275], [0.143], [0.011], [0.013], [0.002], [0.013], [0.012], [0.004], [0.027], [0.099], [0.029]]}

Sum of the work: 1.757 eV. Energy above the relaxed shape: 1.897 eV